## Conformers of CP(C)[C@@H]1O[C@@H]1NC[C@H]1CCCCN1 (calculated, isolated molecules, atoms numbered as in the SMILES, hydrogens last, from a machine-learned potential, ±0.004 eV)

| conformer | shape | ΔE (eV) |
| --- | --- | --- |
| 1 | C1-P2-C4-O5 -178°; O5-C6-N7-C8 87°; C6-N7-C8-C9 -72°; N7-C8-C9-C10 -54°; C8 on C9 equatorial; hydrogen bond N14-H···O5 2.08 Å | 0.000 |
| 2 | C1-P2-C4-O5 180°; O5-C6-N7-C8 79°; C6-N7-C8-C9 172°; N7-C8-C9-C10 61°; C8 on C9 equatorial | 0.058 |
| 3 | C1-P2-C4-O5 -179°; O5-C6-N7-C8 94°; C6-N7-C8-C9 -83°; N7-C8-C9-C10 69°; C8 on C9 equatorial | 0.109 |
| 4 | C1-P2-C4-O5 -172°; O5-C6-N7-C8 159°; C6-N7-C8-C9 88°; N7-C8-C9-C10 -61°; C8 on C9 equatorial | 0.133 |
| 5 | C1-P2-C4-O5 -76°; O5-C6-N7-C8 76°; C6-N7-C8-C9 171°; N7-C8-C9-C10 61°; C8 on C9 axial | 0.144 |